# Calculated electron affinities of radicals (isolated molecules, 298.15 K, ±3 kJ/mol)

radical: anion | electron affinity (kJ/mol)
- NCC1CC[C]1C(N)=O: NCC1CC[C-]1C(N)=O | 146
- [CH2]C(=O)N(C)CCOC: [CH2-]C(=O)N(C)CCOC | 153
- CP(C)C(=N)[CH]C#N: CP(C)C(=N)[CH-]C#N | 243
- [NH]C(=O)C1CCC1CN: [NH-]C(=O)C1CCC1CN | 295
- O=C(O)[CH]S(=O)(=O)NCc1ccccc1: O=C(O)[CH-]S(=O)(=O)NCc1ccccc1 | 316
- O=C([N]c1ccc(C(F)(F)C(=O)O)cc1)c1ccccc1: O=C([N-]c1ccc(C(F)(F)C(=O)O)cc1)c1ccccc1 | 324
- O=C(O)CS(=O)(=O)[N]Cc1ccccc1: O=C(O)CS(=O)(=O)[N-]Cc1ccccc1 | 331
- [O]C(=O)C(F)(F)c1ccc(NC(=O)c2ccccc2)cc1: O=C(Nc1ccc(C(F)(F)C(=O)[O-])cc1)c1ccccc1 | 403
- [O]C(=O)CS(=O)(=O)NCc1ccccc1: O=C([O-])CS(=O)(=O)NCc1ccccc1 | 425